# Enthalpies of isomers, computed (gas phase, 298.15 K, ±0.011 eV)

## C4H10O2S

isomer: ΔH relative to the lowest isomer listed (eV)
- CC[C@H](O)[S@@](C)=O: 0.011
- CC[C@H](O)[S@](C)=O: 0.000

## C7H7N9O2

- CN/C(=N\O)c1ncnnc1C(=O)c1nnn[nH]1: 0.000
- CN/C(=N/O)c1ncnnc1C(=O)c1nnn[nH]1: 0.179

## C14H22N2

- CN[C@@H]1C[C@H](CCc2ccccc2CN)C1: 0.000
- CN[C@@H]1C[C@@H](CCc2ccccc2CN)C1: 0.042

## C9H12O5

- COC(=O)C/C=C/C(=O)COC(C)=O: 0.000
- COC(=O)C/C=C\C(=O)COC(C)=O: 0.013